## Reaction energies (calculated, isolated molecules, 298.15 K, from a machine-learned potential, ±0.04 eV)

reaction: type, heat of reaction (eV), Gibbs energy of reaction (eV)
- NCCC=Cc1cccc(Cc2ccccc2)c1 + hydrogen bromide (Br) -> NCCCC(Br)c1cccc(Cc2ccccc2)c1: addition of hydrogen bromide to the C=C bond, -0.704, -0.191
- NCCC=Cc1cccc(Cc2ccccc2)c1 + hydrogen bromide (Br) -> NCCC(Br)Cc1cccc(Cc2ccccc2)c1: addition of hydrogen bromide to the C=C bond, -0.718, -0.207
- NCCC=Cc1cccc(Cc2ccccc2)c1 + methane (C) -> C=Cc1cccc(Cc2ccccc2)c1 + CCCN: exchange of groups with methane, 0.267, 0.147
- NCCC=Cc1cccc(Cc2ccccc2)c1 + chlorine (ClCl) -> NCCC=Cc1cccc(C(Cl)c2ccccc2)c1 + hydrogen chloride (Cl): chlorination of a saturated carbon, -1.207, -1.177